# Calculated electron affinities of radicals (isolated molecules, 298.15 K, from a machine-learned potential, ±0.5 kcal/mol)

radical: anion, electron affinity (kcal/mol)
- CN(C)C1CCCC(O)[N]1: CN(C)C1CCCC(O)[N-]1, 32.2
- CN(C)C1CCCC([O])N1: CN(C)C1CCCC([O-])N1, 51.1
- CN(C)C1CCCC([S])N1: CN(C)C1CCCC([S-])N1, 52.1